## Conformers, computed (isolated molecules, atoms numbered as in the SMILES, hydrogens last, from a machine-learned potential, ±0.4 kJ/mol)

### Nc1ccc(CC(=O)OC(=O)CCC(=O)O)cc1

conformer  shape                                                                                        relative energy (kJ/mol)
1          H19-N1-C2-C3 38°; C4-C5-C6-C7 101°; C5-C6-C7-O8 152°; C6-C7-O9-C10 102°; C7-O9-C10-O11 0°    0.0
2          H19-N1-C2-C3 28°; C4-C5-C6-C7 -87°; C5-C6-C7-O8 110°; C6-C7-O9-C10 120°; C7-O9-C10-O11 -11°  10.3
3          H19-N1-C2-C3 156°; C4-C5-C6-C7 68°; C5-C6-C7-O8 23°; C6-C7-O9-C10 76°; C7-O9-C10-O11 7°      12.0
4          H19-N1-C2-C3 157°; C4-C5-C6-C7 56°; C5-C6-C7-O8 -139°; C6-C7-O9-C10 49°; C7-O9-C10-O11 14°   12.1
5          H19-N1-C2-C3 -27°; C4-C5-C6-C7 96°; C5-C6-C7-O8 40°; C6-C7-O9-C10 66°; C7-O9-C10-O11 5°      17.3

### N#CCCC(=O)/C=C/C(=O)O

conformer  shape                                                                                        relative energy (kJ/mol)
1          C2-C3-C4-C5 180°; C3-C4-C5-O6 0°; C4-C5-C7-C8 180°; C7-C8-C9-O10 0°; C8-C9-O11-H18 -180°     0.0
2          C2-C3-C4-C5 180°; C3-C4-C5-O6 0°; C4-C5-C7-C8 -1°; C7-C8-C9-O10 0°; C8-C9-O11-H18 -180°      0.6
3          C2-C3-C4-C5 -180°; C3-C4-C5-O6 0°; C4-C5-C7-C8 0°; C7-C8-C9-O10 -180°; C8-C9-O11-H18 180°    1.4
4          C2-C3-C4-C5 -180°; C3-C4-C5-O6 0°; C4-C5-C7-C8 -179°; C7-C8-C9-O10 178°; C8-C9-O11-H18 180°  1.9

### N#CCCC(=O)/C=C\C(=O)O

conformer  shape                                                                                                                        relative energy (kJ/mol)
1          C2-C3-C4-C5 -176°; C3-C4-C5-O6 28°; C4-C5-C7-C8 77°; C7-C8-C9-O10 1°; C8-C9-O11-H18 -180°                                    0.0
2          C2-C3-C4-C5 -71°; C3-C4-C5-O6 -4°; C4-C5-C7-C8 86°; C7-C8-C9-O10 -5°; C8-C9-O11-H18 -180°                                    4.6
3          C2-C3-C4-C5 -180°; C3-C4-C5-O6 0°; C4-C5-C7-C8 -180°; C7-C8-C9-O10 -180°; C8-C9-O11-H18 0°; hydrogen bond O11-H···O6 1.65 Å  5.3
4          C2-C3-C4-C5 63°; C3-C4-C5-O6 63°; C4-C5-C7-C8 -74°; C7-C8-C9-O10 1°; C8-C9-O11-H18 180°                                      6.7
5          C2-C3-C4-C5 62°; C3-C4-C5-O6 -176°; C4-C5-C7-C8 83°; C7-C8-C9-O10 -10°; C8-C9-O11-H18 -179°                                  7.9

### CN(C/C=N/O)c1nc[nH]n1

conformer  shape                                                                     relative energy (kJ/mol)
1          C1-N2-C3-C4 -69°; N2-C3-C4-N5 114°; C4-N5-O6-H18 -180°; C1-N2-C7-N8 165°  0.0
2          C1-N2-C3-C4 -69°; N2-C3-C4-N5 114°; C4-N5-O6-H18 -180°; C1-N2-C7-N8 -26°  0.7
3          C1-N2-C3-C4 -71°; N2-C3-C4-N5 119°; C4-N5-O6-H18 180°; C1-N2-C7-N8 25°    3.0
4          C1-N2-C3-C4 70°; N2-C3-C4-N5 128°; C4-N5-O6-H18 179°; C1-N2-C7-N8 -174°   8.4